Proton affinities of CC(=O)Oc1cnc(C(F)(F)F)nc1, computed (gas phase, 298.15 K, ±0.6 kcal/mol):

{"ion_formed": "CC(=O)Oc1cnc(C(F)(F)F)[nH+]c1", "atom": "N", "proton_affinity_kcal_per_mol": 206.6}
{"ion_formed": "CC(=[OH+])Oc1cnc(C(F)(F)F)nc1", "atom": "O", "proton_affinity_kcal_per_mol": 181.8}